## Computed conformers (gas phase, atoms numbered as in the SMILES, hydrogens last, from a machine-learned potential, ±0.4 kJ/mol)

### C[C@@H]1CN[C@H](NC(=O)c2cccnc2)C[C@@H]2CC[C@H]21

conformer,shape,energy above the lowest (kJ/mol)
1,N4-C5-N6-C7 72°; C5-N6-C7-O8 2°; N6-C7-C9-C10 161°,0.0
2,N4-C5-N6-C7 63°; C5-N6-C7-O8 1°; N6-C7-C9-C10 162°,1.0
3,N4-C5-N6-C7 74°; C5-N6-C7-O8 3°; N6-C7-C9-C10 -163°,1.5
4,N4-C5-N6-C7 144°; C5-N6-C7-O8 -7°; N6-C7-C9-C10 23°,8.9
5,N4-C5-N6-C7 150°; C5-N6-C7-O8 0°; N6-C7-C9-C10 159°,15.0

### C#Cc1csc(C(C)=O)n1

conformer,shape,energy above the lowest (kJ/mol)
1,S5-C6-C7-C8 -180°,0.0
2,S5-C6-C7-C8 0°,23.7

### O=C(Oc1cccnn1)[C@@]12CCCCN[C@@H]1OCCC2

conformer,shape,energy above the lowest (kJ/mol)
1,O1-C2-O3-C4 6°; C2-O3-C4-C5 60°; O1-C2-C10-C11 -178°; C2 on C10 equatorial; C11 on C10 axial; N15 on C16 equatorial,0.0
2,O1-C2-O3-C4 -2°; C2-O3-C4-C5 52°; O1-C2-C10-C11 25°; C2 on C10 equatorial; C11 on C10 axial; N15 on C16 equatorial,5.9
3,O1-C2-O3-C4 4°; C2-O3-C4-C5 -78°; O1-C2-C10-C11 -125°; C2 on C10 equatorial; C11 on C10 axial; N15 on C16 equatorial; hydrogen bond N15-H···O1 2.24 Å,14.0
4,O1-C2-O3-C4 -6°; C2-O3-C4-C5 92°; O1-C2-C10-C11 -122°; C2 on C10 equatorial; C11 on C10 axial; N15 on C16 equatorial; hydrogen bond N15-H···O1 2.23 Å,14.3
5,O1-C2-O3-C4 -1°; C2-O3-C4-C5 -58°; O1-C2-C10-C11 22°,15.8

### C=C(/C=C\c1ccncc1)P(C)C

conformer,shape,energy above the lowest (kJ/mol)
1,C1-C2-C3-C4 -53°; C3-C4-C5-C6 146°; C1-C2-P11-C12 118°,0.0
2,C1-C2-C3-C4 -89°; C3-C4-C5-C6 9°; C1-C2-P11-C12 133°,0.8
3,C1-C2-C3-C4 58°; C3-C4-C5-C6 34°; C1-C2-P11-C12 125°,0.8
4,C1-C2-C3-C4 -92°; C3-C4-C5-C6 31°; C1-C2-P11-C12 122°,2.5